## Electron affinities of radicals, calculated (isolated molecules, 298.15 K, machine-learned potential, ±0.02 eV)

| radical | anion | electron affinity (eV) |
| --- | --- | --- |
| C=NC(=O)[CH]CC(C)=O | C=NC(=O)[CH-]CC(C)=O | 2.476 |
| C=NC(=O)C[CH]C(C)=O | C=NC(=O)C[CH-]C(C)=O | 2.251 |
| [CH2]C(=O)CCC(=O)N=C | C=NC(=O)CCC([CH2-])=O | 2.228 |